## Geometry, computed (gas phase, Å, at the energy minimum)

### COB(O)c1nnn(CB(O)OC(N)=O)n1, C4H9B2N5O5

Rotational constants (GHz): 1.530, 0.189, 0.169

25
C4H9B2N5O5
C -0.795 -3.726 -3.906
O -0.513 -2.824 -2.839
B -0.769 -1.515 -3.006
O -1.283 -1.032 -4.168
C -0.471 -0.510 -1.841
N -0.721 0.815 -1.988
N -0.379 1.384 -0.862
N 0.059 0.419 -0.071
C 0.577 0.635 1.278
B 0.209 2.042 1.926
O -0.395 3.047 1.281
O 0.495 2.323 3.253
C 1.194 1.513 4.089
N 1.176 2.023 5.338
O 1.740 0.489 3.761
N 0.024 -0.774 -0.630
H -0.399 -4.695 -3.619
H -1.868 -3.801 -4.066
H -0.323 -3.393 -4.828
H -1.405 -0.080 -4.130
H 0.211 -0.184 1.891
H 1.659 0.511 1.249
H -0.560 2.819 0.353
H 1.746 1.581 6.032
H 0.791 2.932 5.501

### C[C@H]([C@H]1CC[C@H]2CCO[C@H]21)[C@H]1N[C@@H](NO)CC[C@H]1N, C14H27N3O2

Rotational constants (GHz): 0.560, 0.290, 0.211

46
C14H27N3O2
C 0.591 0.975 -2.701
C 0.319 0.256 -1.382
C -1.196 0.179 -1.152
C -1.983 -0.612 -2.201
C -3.382 -0.753 -1.586
C -3.182 -0.738 -0.053
C -3.364 -2.095 0.622
C -2.047 -2.777 0.299
O -1.068 -1.742 0.356
C -1.684 -0.456 0.149
C 1.018 0.934 -0.191
N 1.307 -0.045 0.854
C 1.606 0.594 2.116
N 1.750 -0.432 3.134
O 0.427 -0.916 3.436
C 2.911 1.357 1.977
C 2.825 2.323 0.797
C 2.349 1.633 -0.490
N 3.284 0.656 -1.038
H 0.210 1.999 -2.672
H 0.098 0.464 -3.526
H 1.658 1.001 -2.910
H 0.713 -0.761 -1.454
H -1.581 1.209 -1.145
H -1.513 -1.590 -2.332
H -2.010 -0.126 -3.174
H -3.895 -1.655 -1.919
H -4.000 0.095 -1.884
H -3.797 0.026 0.418
H -4.228 -2.643 0.251
H -3.464 -1.971 1.701
H -1.764 -3.550 1.011
H -2.065 -3.216 -0.703
H -1.475 0.153 1.031
H 0.338 1.722 0.185
H 0.554 -0.713 0.963
H 0.798 1.295 2.405
H 2.026 0.028 3.995
H 0.472 -1.833 3.157
H 3.132 1.904 2.896
H 3.708 0.628 1.819
H 3.795 2.792 0.623
H 2.123 3.127 1.039
H 2.183 2.407 -1.242
H 4.226 1.027 -1.043
H 3.277 -0.160 -0.437

### C[C@H]([C@H]1CC[C@H]2CCO[C@@H]21)[C@@H]1N[C@H](NO)CC[C@@H]1N, C14H27N3O2

Rotational constants (GHz): 0.521, 0.301, 0.238

46
C14H27N3O2
C 2.388 -1.119 -0.665
C 1.415 -0.025 -1.104
C 1.564 1.195 -0.182
C 1.019 2.541 -0.753
C 0.436 3.362 0.446
C 0.929 2.573 1.650
C 0.250 2.408 2.999
C 0.682 0.959 3.378
O 1.247 0.344 2.199
C 0.822 1.163 1.134
C -0.049 -0.482 -1.187
N -0.390 -1.446 -0.139
C -1.832 -1.585 -0.003
N -2.182 -2.446 1.109
O -1.642 -1.838 2.303
C -2.393 -2.180 -1.283
C -1.982 -1.335 -2.486
C -0.468 -1.086 -2.529
N 0.333 -2.269 -2.826
H 2.213 -1.409 0.370
H 2.308 -1.996 -1.299
H 3.408 -0.738 -0.730
H 1.698 0.290 -2.114
H 2.627 1.315 0.046
H 1.818 3.084 -1.256
H 0.247 2.354 -1.501
H -0.655 3.360 0.415
H 0.764 4.399 0.433
H 1.994 2.772 1.805
H -0.834 2.463 2.888
H 0.556 3.129 3.754
H 1.453 0.945 4.147
H -0.167 0.364 3.716
H -0.247 0.973 0.934
H -0.676 0.422 -1.081
H 0.001 -1.164 0.755
H -2.314 -0.615 0.193
H -1.621 -3.289 1.013
H -2.418 -1.770 2.862
H -2.006 -3.197 -1.387
H -3.478 -2.246 -1.208
H -2.491 -0.367 -2.433
H -2.305 -1.813 -3.413
H -0.264 -0.343 -3.305
H -0.042 -2.754 -3.630
H 0.283 -2.902 -2.036

### C[C@H]([C@H]1CC[C@@H]2CCO[C@H]21)[C@H]1N[C@H](NO)CC[C@H]1N, C14H27N3O2

Rotational constants (GHz): 0.708, 0.223, 0.187

46
C14H27N3O2
C 1.231 0.103 1.593
C 0.339 0.589 0.453
C -1.103 0.054 0.529
C -1.265 -1.493 0.329
C -2.101 -2.041 1.520
C -1.717 -1.055 2.605
C -2.457 -0.685 3.877
C -1.985 0.786 4.056
O -1.459 1.244 2.789
C -1.836 0.250 1.859
C 0.986 0.275 -0.904
N 0.138 0.744 -2.004
C 0.588 0.361 -3.323
N 0.628 -1.101 -3.487
O -0.738 -1.557 -3.464
C 1.987 0.901 -3.578
C 2.934 0.526 -2.445
C 2.363 0.941 -1.090
N 2.332 2.400 -0.991
H 0.793 0.359 2.553
H 2.212 0.573 1.548
H 1.388 -0.977 1.552
H 0.254 1.676 0.535
H -1.675 0.580 -0.234
H -1.723 -1.729 -0.632
H -0.282 -1.966 0.341
H -1.860 -3.079 1.742
H -3.170 -1.980 1.308
H -0.661 -1.204 2.846
H -3.535 -0.725 3.718
H -2.211 -1.293 4.745
H -1.181 0.867 4.787
H -2.801 1.440 4.362
H -2.903 0.384 1.618
H 1.147 -0.812 -0.964
H -0.809 0.412 -1.893
H -0.125 0.786 -4.035
H 0.920 -1.290 -4.442
H -0.721 -2.232 -2.781
H 1.918 1.986 -3.661
H 2.361 0.530 -4.535
H 3.898 1.015 -2.585
H 3.094 -0.553 -2.444
H 3.044 0.572 -0.324
H 1.483 2.738 -1.430
H 2.278 2.681 -0.021

### N#CCOC(=O)c1cccc(-c2ccccc2)c1, C15H11NO2

Rotational constants (GHz): 1.327, 0.165, 0.150

29
C15H11NO2
N 2.315 6.473 -1.987
C 1.981 5.394 -2.227
C 1.561 4.036 -2.571
O 1.243 3.370 -1.352
C 0.823 2.096 -1.539
O 0.739 1.601 -2.634
C 0.492 1.420 -0.263
C 0.618 2.063 0.968
C 0.296 1.369 2.127
C -0.144 0.053 2.058
C -0.271 -0.601 0.829
C -0.735 -2.004 0.759
C -0.335 -2.935 1.720
C -0.768 -4.253 1.653
C -1.609 -4.662 0.623
C -2.013 -3.742 -0.339
C -1.580 -2.424 -0.272
C 0.052 0.100 -0.331
H 2.363 3.518 -3.093
H 0.692 4.069 -3.226
H 0.960 3.085 1.012
H 0.380 1.858 3.087
H -0.413 -0.469 2.967
H 0.338 -2.630 2.511
H -0.441 -4.963 2.400
H -1.945 -5.687 0.571
H -2.672 -4.050 -1.139
H -1.914 -1.710 -1.013
H -0.012 -0.374 -1.300

### CC(C)[C@H]1CC(=O)N(C(C)(C)C)C1, C11H21NO

Rotational constants (GHz): 1.445, 0.477, 0.397

34
C11H21NO
C 2.430 -0.463 -3.029
C 2.078 0.236 -1.722
C 2.269 1.743 -1.857
C 0.655 -0.102 -1.292
C 0.388 -1.579 -1.024
C -0.695 -1.587 0.038
O -1.315 -2.568 0.406
N -0.825 -0.314 0.524
C -1.604 -0.011 1.743
C -0.988 -0.744 2.934
C -1.575 1.492 1.999
C -3.056 -0.437 1.540
C 0.232 0.556 0.024
H 3.448 -0.224 -3.334
H 2.349 -1.546 -2.943
H 1.757 -0.137 -3.825
H 2.752 -0.131 -0.940
H 1.585 2.145 -2.607
H 3.285 1.978 -2.172
H 2.083 2.264 -0.918
H -0.034 0.242 -2.071
H 1.267 -2.070 -0.596
H 0.073 -2.156 -1.889
H -1.002 -1.818 2.766
H 0.043 -0.421 3.091
H -1.554 -0.523 3.840
H -2.177 1.702 2.882
H -0.567 1.859 2.186
H -2.003 2.043 1.161
H -3.634 -0.173 2.426
H -3.483 0.084 0.683
H -3.129 -1.507 1.372
H -0.131 1.570 -0.122
H 1.078 0.597 0.725